**Enthalpies of isomers of C4H6F3NOS (computed, gas phase, 298.15 K, ±0.2 kcal/mol)**

isomer: enthalpy above the lowest of these (kcal/mol)
C[S@](=O)[N@@]1C[C@@H]1C(F)(F)F: 0.5
C[S@](=O)[N@@]1C[C@H]1C(F)(F)F: 7.2
C[S@](=O)[N@]1C[C@@H]1C(F)(F)F: 8.6
C[S@](=O)[N@]1C[C@H]1C(F)(F)F: 0.0